# Calculated enthalpies of isomers (isolated molecules, 298.15 K)

## C7H14O2S (±0.02 eV)

isomer	ΔH relative to the lowest isomer listed (eV)
CC(C)(C)CSCC(=O)O	0.000
C=CC(C)(C)CS(C)(=O)=O	1.467
CCO[C@H]1COCCSC1	1.662

## C6H6O5 (±0.009 eV)

isomer	ΔH relative to the lowest isomer listed (eV)
O=C[C@H]1C[C@@H](C(=O)O)C(=O)O1	0.004
O=C[C@H]1C[C@H](C(=O)O)C(=O)O1	0.000

## C11H20N2OS (±0.03 eV)

isomer	ΔH relative to the lowest isomer listed (eV)
C[C@H]([C@H]1CCSC1)[C@]1(/C=N/O)CCCN1	2.409
C1CC[C@H]2NCO[C@@H]3NCSC[C@H]3[C@H]2C1	1.023
CS[C@]12CCCCC[C@H]1[C@@H](C(N)=O)CN2	0.000
CC(=O)N[C@]12CCCCN[C@@H]1CSCC2	0.128

## C9H16S2 (±0.009 eV)

isomer	ΔH relative to the lowest isomer listed (eV)
C[C@H]1C[C@@H]2CSCC[C@@H]2CS1	0.128
C[C@H]1C[C@H]2CSCC[C@H]2CS1	0.309
C[C@H]1C[C@H]2CSCC[C@@H]2CS1	0.000
C[C@H]1C[C@@H]2CSCC[C@H]2CS1	0.065

## C5H8FNO3S (±0.02 eV)

isomer	ΔH relative to the lowest isomer listed (eV)
CS(=O)(=O)[C@H]1CC(=O)N(F)C1	2.223
CS(=O)(=O)[C@H]1NC(=O)[C@@H]1CF	0.852
CS(=O)(=O)N1C[C@H](F)CC1=O	0.000
CS(=O)(=O)C[C@](O)(C#N)CF	0.874

## C11H20N2S (±0.01 eV)

isomer	ΔH relative to the lowest isomer listed (eV)
C[C@H]([C@@H]1CCNC1)[C@H]1S[C@H]2NCC[C@@H]12	0.000
C[C@H]([C@H]1CCNC1)[C@H]1S[C@H]2NCC[C@@H]12	0.004
C[C@H]([C@H]1CCNC1)[C@@H]1S[C@H]2NCC[C@H]12	1.095
C[C@H]([C@H]1CCNC1)[C@@H]1S[C@@H]2NCC[C@H]12	0.076